A relaxed molecule, computed positions (Å). Atoms in no particular order

C1: at (-1.173, -1.292, 0.147)
H2: at (-1.396, 0.698, 1.099)
H3: at (-2.132, -1.657, 0.479)
H4: at (-1.322, 2.501, -0.697)
C5: at (2.229, -1.775, 0.801)
C6: at (0.107, 0.842, -0.458)
H7: at (0.817, 0.255, -1.030)
H8: at (-0.787, -1.719, -0.769)
N9: at (-0.196, -1.069, 1.226)
H10: at (3.239, -2.079, 0.680)
C11: at (-0.356, 2.117, -1.001)
C12: at (-0.748, 0.086, 0.485)
H13: at (0.006, 2.448, -1.966)
O14: at (0.626, 2.077, 0.035)
C15: at (1.086, -1.432, 0.971)

Bonds of each atom but hydrogen, with their lengths:
C1: H3 1.078, H8 1.082, N9 1.473, C12 1.481
C5: H10 1.062, C15 1.205
C6: H7 1.084, C11 1.461, C12 1.480, O14 1.427
N9: C1 1.473, C12 1.479, C15 1.357
C11: H4 1.083, C6 1.461, H13 1.083, O14 1.428
C12: C1 1.481, H2 1.082, C6 1.480, N9 1.479
O14: C6 1.427, C11 1.428
C15: C5 1.205, N9 1.357

Triple bond: C5#C15

SMILES: C#CN1C[C@@H]1[C@H]1CO1

Atoms in the order of the SMILES: C5, C15, N9, C1, C12, C6, C11, O14